# Computed tautomers (isolated molecules, 298.15 K, ±0.5 kcal/mol)

tautomer A: tautomer B; ΔH (A to B) (kcal/mol); ΔG (A to B) (kcal/mol)
CS(=O)CNC(O)=C(N)C(=O)O: CS(=O)CNC(=O)C(N)C(=O)O; -10.1; -11.0
CS(=O)CN=C(O)C(N)C(=O)O: CS(=O)CNC(=O)C(N)C(=O)O; -13.5; -13.7
CS(=O)CN=C(O)C(=N)C(O)O: CS(=O)CNC(=O)C(N)C(=O)O; -33.7; -33.6
CS(=O)CNC(O)C(=N)C(=O)O: CS(=O)CNC(=O)C(N)C(=O)O; -26.9; -26.9
CS(=O)CNC(O)C(=N)c1ccco1: CS(=O)CNC(=O)C(N)c1ccco1; -18.9; -19.0
CS(=O)CNC(O)=C(N)c1ccco1: CS(=O)CNC(=O)C(N)c1ccco1; -17.1; -17.6
CS(=O)CN=C(O)C(N)c1ccco1: CS(=O)CNC(=O)C(N)c1ccco1; -13.6; -14.1
CSC(=N)C(O)NCC(C)(C)C: CSC(N)C(=O)NCC(C)(C)C; -20.7; -21.2
CSC(N)C(O)=NCC(C)(C)C: CSC(N)C(=O)NCC(C)(C)C; -13.7; -13.7
CSC(N)=C(O)NCC(C)(C)C: CSC(N)C(=O)NCC(C)(C)C; -24.3; -23.9
CSC(=N)C(O)NCC(=N)O: CSC(N)C(=O)NCC(N)=O; -31.3; -31.6
CSC(N)C(O)=NCC(N)=O: CSC(N)C(=O)NCC(N)=O; -13.7; -14.0
CSC(=N)C(O)NC=C(N)O: CSC(N)C(=O)NCC(N)=O; -41.7; -41.5
CSC(N)=C(O)NCC(N)=O: CSC(N)C(=O)NCC(N)=O; -19.2; -18.8
CSC(N)=C(O)NC=CO: CSC(N)C(=O)NCC=O; -23.6; -22.5
CSC(N)C(O)=NCC=O: CSC(N)C(=O)NCC=O; -14.3; -14.4
CSC(N)C(O)=NC=CO: CSC(N)C(=O)NCC=O; -18.4; -18.1
CSC(=N)C(O)NCC=O: CSC(N)C(=O)NCC=O; -19.5; -19.9
CSC(=N)C(O)NCCN: CSC(N)C(=O)NCCN; -20.2; -20.4
CSC(N)=C(O)NCCN: CSC(N)C(=O)NCCN; -17.3; -17.9
CSC(N)C(O)=NCCN: CSC(N)C(=O)NCCN; -11.2; -12.5